Calculated reaction enthalpies from bond strengths (isolated molecules, 298.15 K, bond dissociation enthalpies in kJ/mol, ±2 kJ/mol)

CC#CC(C)(O)O + Br → CBr + C#CC(C)(O)O; broken C-C in CC#CC(C)(O)O 528.8, Br-H in Br 364.7; formed C-Br in CBr 293.5, C-H in C#CC(C)(O)O 558.5; ΔH 893.5 - 852.0 = 41.5 kJ/mol

N=C(CCl)CC1CC1 + F → N=C(F)CCl + CC1CC1; broken C-C in N=C(CCl)CC1CC1 371.3, F-H in F 570.3; formed C-F in N=C(F)CCl 504.2, C-H in CC1CC1 412.2; ΔH 941.6 - 916.4 = 25.2 kJ/mol

ONc1nccnn1 + ClCl → Cl + ONc1nncc(Cl)n1; broken H-C in ONc1nccnn1 443.5, Cl-Cl in ClCl 242.0; formed H-Cl in Cl 431.1, C-Cl in ONc1nncc(Cl)n1 380.7; ΔH 685.5 - 811.8 = -126.3 kJ/mol